**Computed reaction energies (isolated molecules, 298.15 K, ±3 kJ/mol)**

reaction: type; ΔH (kJ/mol); ΔG (kJ/mol)
O=C(O)CC=NC(=O)Cc1ccccc1 + O[N+](=O)[O-] = O=C(O)CC=NC(=O)Cc1ccc([N+](=O)[O-])cc1 + O: nitration of the aromatic ring with nitric acid; -126; -121
O=C(O)CC=NC(=O)Cc1ccccc1 + ClCl = O=C(Cc1ccccc1)N=CC(Cl)C(=O)O + Cl: chlorination of a saturated carbon; -93; -92
O=CCC(=O)N=CB(O)O + NO = O=C(CC=NO)N=CB(O)O + O: oxime formation; -62; -54
O=CCC(=O)N=CB(O)O + CO = COC(O)CC(=O)N=CB(O)O: addition of methanol to the carbonyl group; -59; -3